Calculated bond strengths of CN(C)c1cc2cccc(S)c2[nH]1 (gas phase, 298.15 K, ±0.6 kcal/mol):

bond	radicals formed	bond dissociation enthalpy (kcal/mol)
C-H	CN(C)c1[c]c2cccc(S)c2[nH]1 + [H]	119.8
C-H	CN(C)c1cc2cc[c]c(S)c2[nH]1 + [H]	113.9
C-H	CN(C)c1cc2[c]ccc(S)c2[nH]1 + [H]	113.0
C-H	CN(C)c1cc2c[c]cc(S)c2[nH]1 + [H]	112.8
C-N	C[N]C + Sc1cccc2c[c][nH]c12	102.9
C-H	[CH2]N(C)c1cc2cccc(S)c2[nH]1 + [H]	91.0
C-S	CN(C)c1cc2ccc[c]c2[nH]1 + [SH]	90.4
N-H	CN(C)C1=Cc2cccc(S)c2[N]1 + [H]	80.7
S-H	CN(C)c1cc2cccc([S])c2[nH]1 + [H]	75.8
C-N	[CH3] + C[N]c1cc2cccc(S)c2[nH]1	62.6